## Tautomers (computed, gas phase, 298.15 K, ±0.4 kcal/mol)

tautomer A,tautomer B,ΔH (A to B) (kcal/mol),ΔG (A to B) (kcal/mol),B at equilibrium (%)
C=C(C)C=C(O)Cl,C=C(C)CC(=O)Cl,-16.3,-16.3,>99
CSC1CCC=CC1=CO,CSC1CCC=CC1C=O,0.1,-0.8,78
N#CCNS(=O)(=O)C1=CC=CC(=S)C1,N#CCNS(=O)(=O)c1cccc(S)c1,-23.7,-23.9,>99
Fc1nc2cc(Br)ccc2[nH]1,Fc1nc2ccc(Br)cc2[nH]1,-0.1,0.0,52
C#CN1CC(N)C=C1O,C#CN1CC(N)CC1=O,-22.8,-22.5,>99
FC(F)N=c1[nH]nns1,FC(F)Nc1nnns1,-5.2,-5.2,>99
FC(F)N=c1nn[nH]s1,FC(F)Nc1nnns1,-17.7,-17.6,>99
NCC=C(O)C=CCO,NCCC(=O)C=CCO,-5.2,-5.8,>99
C=CCC(N=O)P(C)C,C=CCC(=NO)P(C)C,-15.7,-15.1,>99